Geometry, computed (gas phase, Å, at the energy minimum):

44
C17H20N2O2S3
N -3.68 -1.90 -0.54
H 0.32 -2.30 -1.92
C -0.54 -0.67 1.25
H 0.08 0.01 0.65
H 0.67 -3.76 0.24
C 0.13 -2.82 0.10
C -4.46 -0.86 -0.44
C 2.66 -0.24 -0.60
H -0.34 -2.62 2.16
C -2.76 0.44 0.70
H 4.63 -0.80 0.05
C -3.19 2.74 1.32
C 0.15 -2.02 1.39
H -5.46 -0.95 -0.84
C 1.93 0.77 -1.48
N 0.71 -2.06 -1.02
H -2.86 3.66 1.77
C 2.11 2.18 -0.94
C 4.50 1.34 0.05
C -4.50 2.65 0.78
S 2.34 -1.91 -1.14
H 1.18 -1.87 1.70
C -2.34 1.66 1.29
H -1.35 1.75 1.71
H 1.69 2.26 0.07
O 2.96 -2.79 -0.19
H 2.33 0.70 -2.49
H 4.57 -0.08 -1.57
H 0.87 0.52 -1.52
H 5.57 1.50 0.08
H -0.62 -0.22 2.24
H -5.15 3.51 0.82
H 1.58 2.90 -1.57
C -2.42 -1.82 -0.03
C -4.06 0.36 0.16
C 4.17 -0.02 -0.55
C -4.92 1.48 0.21
C -1.92 -0.72 0.63
H 2.26 -0.21 0.42
H -5.91 1.40 -0.21
H 4.12 1.41 1.07
S 3.83 2.71 -0.92
O 2.66 -1.99 -2.53
S -1.54 -3.32 -0.33
SMILES: O=S(=O)(N[C@H]1CCc2c(ncc3ccccc23)S1)C1CCSCC1

51
C18H27N3O2S
H 0.83 0.48 -4.84
O 3.08 -0.72 0.50
C -1.30 -2.47 4.14
H -1.60 1.03 5.74
C 0.89 0.45 -2.70
C -1.52 0.05 5.28
H 1.04 -3.43 2.88
H 2.66 2.61 -3.65
H -0.81 -4.58 3.91
H -1.09 0.08 -3.43
H -2.01 2.12 -2.50
N -0.46 0.66 -0.10
H -0.81 -1.56 1.38
C -0.76 -1.35 3.50
H 1.85 -1.12 2.56
H -0.95 -0.98 -1.29
N -1.02 2.07 -2.68
C -1.96 -2.33 5.35
H -2.19 0.26 -1.17
N 1.09 -0.99 1.92
H -0.92 2.08 -4.81
C -0.74 2.74 -3.95
C 1.81 2.33 -4.27
H -1.95 -3.96 2.73
C 1.50 0.84 -4.04
C -2.06 -1.06 5.92
C 0.99 0.71 -0.17
C 1.59 1.10 -1.52
H 2.43 0.30 -4.17
H 1.49 2.19 -1.59
H 0.82 3.84 -3.06
H 2.66 0.87 -1.53
O 1.10 -1.91 -0.42
H -0.79 1.61 0.03
C -0.86 -0.09 4.06
H 2.14 2.43 -5.30
H -0.43 0.77 3.56
S 1.66 -0.87 0.39
H 1.02 -0.63 -2.61
C 0.66 3.32 -4.01
H 0.69 4.09 -4.78
H -2.38 -3.19 5.85
C 0.08 -3.27 2.38
C -1.12 0.09 -1.28
C -0.12 -1.76 2.20
H -1.45 3.56 -4.04
H -2.56 -0.94 6.87
C -0.63 0.67 -2.61
H 0.11 -3.80 1.43
H 1.34 1.39 0.61
C -1.06 -3.71 3.31
SMILES: O=S(=O)(N[C@H]1CCc2ccccc21)[C@H]1C[C@@H]2CCCCN[C@@H]2CN1

51
C18H27N3O2S
C 0.06 -3.49 -0.44
H 5.09 0.15 1.67
H -2.69 -0.26 0.25
H 2.89 1.84 -1.52
C -2.57 -2.88 -1.10
C 0.66 2.84 -0.37
H -1.15 3.92 0.03
H -0.73 0.33 1.27
H -3.35 -0.67 -2.67
O -1.79 2.76 -2.31
H -4.45 -0.15 -1.39
H 0.98 0.73 -0.58
H -2.84 -5.00 -1.40
H -4.58 -2.43 -0.52
C -1.68 -1.87 -0.74
H 3.11 0.18 3.33
H 1.11 -0.64 2.34
C 3.83 0.60 -0.03
H 1.69 1.96 2.10
H 4.15 1.62 1.82
C 3.08 -0.19 2.30
H 3.44 -0.37 -0.35
H 1.08 -3.73 -0.19
H 4.77 0.76 -0.56
C -0.36 -2.16 -0.41
C 1.21 1.20 1.46
C 4.11 0.58 1.47
H -1.87 2.49 1.76
C 2.87 1.72 -0.43
S -1.96 2.10 -1.04
O -3.22 2.12 -0.35
H 3.26 2.66 -0.02
H -0.49 -5.53 -0.82
C -0.78 2.89 0.11
C 1.41 1.56 -0.01
C -3.63 -0.82 -1.63
H -4.42 -2.78 -2.24
H 0.34 -1.38 -0.13
N 1.74 -0.14 1.73
N -1.51 0.54 -1.24
N -0.90 2.46 1.47
H 0.70 3.03 -1.44
C -3.93 -2.31 -1.39
C -0.28 1.18 1.79
H -1.16 0.40 -2.18
C -0.83 -4.50 -0.80
C -2.15 -4.21 -1.13
H 3.36 -1.25 2.33
C -2.38 -0.54 -0.76
H 1.17 3.68 0.12
H -0.40 1.02 2.86
SMILES: O=S(=O)(N[C@H]1CCc2ccccc21)[C@@H]1C[C@H]2CCCCN[C@@H]2CN1

47
C20H23NO2S
C 0.10 2.26 -1.73
C -1.39 0.39 -2.00
H 1.83 0.62 -2.91
C -0.44 -1.82 2.05
H 2.19 2.31 5.35
O -1.54 -3.50 -1.76
N -0.22 -1.93 -0.43
H 0.31 -2.79 -0.38
H -0.88 -0.28 0.63
H 1.99 -1.25 0.75
C 2.53 1.24 2.16
H -1.21 -0.83 -4.58
H -2.76 2.77 0.01
H -0.56 -1.35 4.16
H 1.04 2.74 -1.96
H -2.76 -1.04 -2.79
C -0.85 -1.40 -3.72
H -3.26 0.56 -0.95
H 1.20 -1.40 -4.36
H -1.00 -2.45 -3.93
H -1.38 -2.36 1.96
C 0.94 0.86 4.39
H 0.32 0.71 5.26
C 1.47 0.32 2.10
H 1.00 -1.64 -2.64
C -2.32 1.05 -1.18
C -1.71 -0.99 -2.52
H 3.15 1.39 1.29
C -0.18 1.01 -2.30
O -2.72 -1.87 -0.30
C 0.82 0.41 -3.26
C -2.03 2.28 -0.63
C -0.50 -0.82 3.21
C 1.99 1.76 4.44
H -0.57 3.85 -0.46
H 0.71 0.93 -4.22
H 3.61 2.66 3.35
C 1.24 -0.45 0.83
C 2.79 1.95 3.32
C -0.81 2.89 -0.90
S -1.64 -2.20 -1.18
C 0.63 -1.08 -3.49
H 1.39 0.21 -0.04
C 0.67 0.13 3.23
H 0.36 -2.55 2.23
C -0.14 -1.07 0.76
H -1.43 -0.24 3.12
SMILES: O=S(=O)(N[C@H]1CCc2ccccc2C1)[C@@H]1CCCc2ccccc21

40
C15H17N3O3S2
H -0.03 1.52 -1.40
C 4.05 -1.21 3.40
H 1.82 0.28 -0.46
C 1.83 -0.98 2.30
S 4.49 1.71 2.96
H -0.53 -2.21 -1.25
S 1.94 -1.63 0.63
C -3.61 -0.48 -3.18
H -0.61 -0.65 0.64
O 3.33 -1.67 0.30
C 3.76 0.20 3.00
H 0.06 1.69 0.35
C -4.11 1.84 -3.53
C -1.95 1.54 -0.41
H 0.77 -0.94 2.54
C -4.25 0.51 -3.91
C -0.20 -0.32 -0.32
H -3.69 -1.53 -3.45
N 2.23 1.57 1.94
C -2.85 -0.14 -2.07
C -0.83 -1.17 -1.41
H 4.45 -1.31 4.41
O 1.14 -2.81 0.60
N 1.25 -0.54 -0.35
H -3.27 3.20 -2.10
H -2.04 2.61 -0.24
H 2.15 -1.85 4.23
H -0.48 -0.84 -2.39
H -4.60 2.62 -4.10
H 2.70 -2.90 2.93
H -2.40 1.04 0.45
C 2.65 -1.87 3.27
O -2.25 -1.16 -1.35
N 3.16 2.43 2.17
C -2.72 1.18 -1.65
C -3.36 2.17 -2.41
H -4.84 0.25 -4.78
C -0.46 1.18 -0.46
H 4.76 -1.66 2.70
C 2.54 0.33 2.40
SMILES: O=S(=O)(N[C@H]1CCc2ccccc2OC1)[C@H]1CCc2snnc21

40
C15H17N3O3S2
O 0.19 3.00 2.22
C -5.00 -1.40 -2.33
C -0.53 -1.40 0.23
H -0.75 0.24 -2.12
C 4.38 2.29 1.31
H 1.86 1.15 3.30
H -6.02 -1.22 -2.64
C -3.10 -2.84 -2.11
H -4.70 0.61 -1.61
C -2.34 -1.83 -1.52
C -0.95 -2.16 -1.03
C 4.16 0.83 1.04
H -4.97 -3.45 -2.97
S 4.84 -0.45 0.18
H 3.85 2.44 3.41
H 0.95 0.01 -0.46
H -0.76 1.74 -1.17
C 3.36 2.55 2.45
H -0.97 0.92 1.60
C -0.95 0.67 -1.13
H 4.15 2.87 0.42
C 3.01 0.37 1.61
O 1.44 2.48 0.12
H -0.92 -3.23 -0.81
C 2.28 1.45 2.34
H 2.93 3.55 2.40
H 0.28 -1.91 0.74
C -4.27 -0.37 -1.76
O -2.33 0.51 -0.81
S 0.90 2.07 1.38
N -0.06 0.78 1.17
C -2.95 -0.58 -1.37
N 3.59 -1.52 0.63
C -4.41 -2.64 -2.52
C -0.07 0.02 -0.08
H -1.38 -1.36 0.92
H -2.64 -3.82 -2.23
N 2.71 -0.93 1.38
H 5.40 2.51 1.62
H -0.21 -2.00 -1.82
SMILES: O=S(=O)(N[C@H]1CCc2ccccc2OC1)[C@@H]1CCc2snnc21